**Geometry (computed, isolated molecules, Å, at the energy minimum)**

34
C13H16F3NO
H -3.0488 -1.4751 0.3936
C 1.3900 -1.3885 3.0607
C 0.3477 -1.9454 0.8895
C 1.1728 0.5866 -0.9209
N 1.4329 -1.3050 1.6113
C 2.3260 -0.2649 -0.4492
C 0.3379 0.1646 -1.9519
C 2.3118 -0.4229 1.0652
H 0.2793 -2.9803 1.2355
H -0.9125 -0.2142 0.7713
H 0.9967 -2.3642 3.3403
C 0.9158 1.8118 -0.3018
C -0.1646 2.5878 -0.6945
H -1.3904 0.6014 -3.1528
H -1.8413 -1.9127 -0.8099
C -0.9988 2.1454 -1.7175
H -2.1785 -3.0002 0.5368
F -2.5744 2.7397 -3.3627
O 3.0699 0.2451 1.7555
H -1.2717 -1.2666 2.1300
C -1.0016 -1.2596 1.0725
H 2.3930 -1.2650 3.4546
H 2.3150 -1.2280 -0.9573
H 3.2711 0.2256 -0.6737
H 0.7557 -0.6122 3.4919
C -2.0805 -1.9517 0.2536
H 1.5632 2.1483 0.4976
C -2.1997 2.9575 -2.0977
F -1.9782 4.2697 -1.9662
H 0.5927 -1.9845 -0.1689
F -3.2580 2.6652 -1.3247
H 0.5326 -0.7788 -2.4460
H -0.3581 3.5346 -0.2117
C -0.7469 0.9364 -2.3525

Structure: CCCN(C)C(=O)Cc1ccc(C(F)(F)F)cc1

15
C3H9NO2
H 1.5931 0.2675 0.6745
N 1.1683 -1.5942 -0.3198
H -0.2126 2.1333 0.8284
O -1.2248 -0.4752 -0.9199
C -0.7728 1.6215 0.0490
H -0.5262 2.0491 -0.9205
O -0.7465 -0.4193 1.3418
H 2.0786 -1.8289 -0.6862
C -0.4557 0.1447 0.0688
H -0.7783 -1.3188 -1.0857
H 1.0654 -2.0514 0.5758
H -1.7033 -0.4800 1.4001
H 1.3316 0.3377 -1.0782
H -1.8371 1.7654 0.2285
C 1.0201 -0.1512 -0.1566

Structure: CC(O)(O)CN